Computed enthalpies of isomers of C14H15NO3 (gas phase, 298.15 K, from a machine-learned potential, ±1.2 kJ/mol)

isomer	relative enthalpy (kJ/mol)
CO/C(Cc1ccco1)=N/COc1ccccc1	0.0
CO/C(Cc1ccco1)=N\COc1ccccc1	20.6